Conformers (computed, isolated molecules, atoms numbered as in the SMILES, hydrogens last, from a machine-learned potential, ±0.4 kJ/mol)

N#C[C@@]12CCC[C@@](O)(C=O)[C@@H]1N[C@@](NN)(OC(F)(F)F)N2:

conformer: shape | relative energy (kJ/mol)
1: C6-C7-O8-H28 115°; C6-C7-C9-O10 -116°; N12-C13-N14-N15 48°; C13-N14-N15-H33 -25°; N12-C13-O16-C17 -175°; hydrogen bond O8-H···O10 1.98 Å; hydrogen bond N12-H···O8 2.23 Å | 0.0
2: C6-C7-O8-H28 116°; C6-C7-C9-O10 -116°; N12-C13-N14-N15 -62°; C13-N14-N15-H33 157°; N12-C13-O16-C17 -38°; hydrogen bond O8-H···O10 1.99 Å | 1.8
3: C6-C7-O8-H28 -157°; C6-C7-C9-O10 123°; N12-C13-N14-N15 -53°; C13-N14-N15-H33 -83°; N12-C13-O16-C17 -176°; hydrogen bond O8-H···N12 2.18 Å | 3.7
4: C6-C7-O8-H28 -155°; C6-C7-C9-O10 122°; N12-C13-N14-N15 -165°; C13-N14-N15-H33 -142°; N12-C13-O16-C17 -78°; hydrogen bond O8-H···N12 2.16 Å | 4.2
5: C6-C7-O8-H28 113°; C6-C7-C9-O10 -115°; N12-C13-N14-N15 -61°; C13-N14-N15-H33 41°; N12-C13-O16-C17 -175°; hydrogen bond O8-H···O10 1.98 Å; hydrogen bond N12-H···O8 2.21 Å | 10.9

N#C[C@@]12CCC[C@@](O)(C=O)[C@H]1N[C@@](NN)(OC(F)(F)F)N2:

1: C6-C7-O8-H28 121°; C6-C7-C9-O10 -119°; N12-C13-N14-N15 -178°; C13-N14-N15-H33 -89°; N12-C13-O16-C17 -38°; C2 on C3 axial; N21 on C3 equatorial; O8 on C7 equatorial; C9 on C7 axial; N12 on C11 equatorial; hydrogen bond O8-H···O10 1.94 Å | 0.0
2: C6-C7-O8-H28 120°; C6-C7-C9-O10 -119°; N12-C13-N14-N15 35°; C13-N14-N15-H33 -112°; N12-C13-O16-C17 -71°; C2 on C3 axial; N21 on C3 equatorial; O8 on C7 equatorial; C9 on C7 axial; N12 on C11 equatorial; hydrogen bond O8-H···O10 1.94 Å | 10.3
3: C6-C7-O8-H28 110°; C6-C7-C9-O10 -115°; N12-C13-N14-N15 -52°; C13-N14-N15-H33 -78°; N12-C13-O16-C17 -35°; hydrogen bond O8-H···O10 1.98 Å | 10.7
4: C6-C7-O8-H28 154°; C6-C7-C9-O10 -144°; N12-C13-N14-N15 66°; C13-N14-N15-H33 94°; N12-C13-O16-C17 163°; C2 on C3 axial; N21 on C3 equatorial; O8 on C7 equatorial; C9 on C7 axial; N12 on C11 equatorial; hydrogen bond O8-H···O10 2.13 Å | 26.0
5: C6-C7-O8-H28 -171°; C6-C7-C9-O10 138°; N12-C13-N14-N15 64°; C13-N14-N15-H33 -77°; N12-C13-O16-C17 156°; hydrogen bond N12-H···O10 2.08 Å | 29.4

N#C[C@@]12CCC[C@](O)(C=O)[C@@H]1N[C@](NN)(OC(F)(F)F)N2:

1: C6-C7-O8-H28 -124°; C6-C7-C9-O10 123°; N12-C13-N14-N15 -54°; C13-N14-N15-H33 -83°; N12-C13-O16-C17 -158°; C2 on C3 axial; N21 on C3 equatorial; O8 on C7 axial; C9 on C7 equatorial; N12 on C11 axial; hydrogen bond O8-H···O10 2.02 Å | 0.0
2: C6-C7-O8-H28 -129°; C6-C7-C9-O10 125°; N12-C13-N14-N15 160°; C13-N14-N15-H33 -146°; N12-C13-O16-C17 171°; C2 on C3 axial; N21 on C3 equatorial; O8 on C7 axial; C9 on C7 equatorial; N12 on C11 axial; hydrogen bond O8-H···O10 2.02 Å | 4.4
3: C6-C7-O8-H28 -112°; C6-C7-C9-O10 109°; N12-C13-N14-N15 -42°; C13-N14-N15-H33 124°; N12-C13-O16-C17 171°; hydrogen bond O8-H···O10 1.96 Å | 6.6
4: C6-C7-O8-H28 -122°; C6-C7-C9-O10 122°; N12-C13-N14-N15 73°; C13-N14-N15-H33 32°; N12-C13-O16-C17 70°; hydrogen bond O8-H···O10 2.02 Å | 10.0
5: C6-C7-O8-H28 -109°; C6-C7-C9-O10 110°; N12-C13-N14-N15 170°; C13-N14-N15-H33 91°; N12-C13-O16-C17 -52°; hydrogen bond O8-H···O10 1.97 Å | 11.6

C/C=C/[C@@H](O)[S@](C)=O:

1: C2-C3-C4-O5 -3°; C3-C4-O5-H15 161°; C3-C4-S6-C7 -54°; hydrogen bond O5-H···O8 2.02 Å | 0.0
2: C2-C3-C4-O5 142°; C3-C4-O5-H15 159°; C3-C4-S6-C7 -52°; hydrogen bond O5-H···O8 2.01 Å | 0.6
3: C2-C3-C4-O5 123°; C3-C4-O5-H15 73°; C3-C4-S6-C7 45°; hydrogen bond O5-H···O8 2.24 Å | 13.8
4: C2-C3-C4-O5 10°; C3-C4-O5-H15 42°; C3-C4-S6-C7 168° | 15.8
5: C2-C3-C4-O5 128°; C3-C4-O5-H15 -13°; C3-C4-S6-C7 178° | 20.2

C/C=C\[C@@H](O)[S@@](C)=O:

1: C2-C3-C4-O5 141°; C3-C4-O5-H15 163°; C3-C4-S6-C7 84°; hydrogen bond O5-H···O8 2.15 Å | 0.0
2: C2-C3-C4-O5 131°; C3-C4-O5-H15 82°; C3-C4-S6-C7 167°; hydrogen bond O5-H···O8 1.98 Å | 2.4
3: C2-C3-C4-O5 -47°; C3-C4-O5-H15 169°; C3-C4-S6-C7 76°; hydrogen bond O5-H···O8 2.23 Å | 6.5
4: C2-C3-C4-O5 -31°; C3-C4-O5-H15 90°; C3-C4-S6-C7 160°; hydrogen bond O5-H···O8 1.93 Å | 8.3

C/C=C\[C@@H](O)[S@](C)=O:

1: C2-C3-C4-O5 157°; C3-C4-O5-H15 161°; C3-C4-S6-C7 -53°; hydrogen bond O5-H···O8 2.05 Å | 0.0
2: C2-C3-C4-O5 -10°; C3-C4-O5-H15 162°; C3-C4-S6-C7 -57°; hydrogen bond O5-H···O8 2.00 Å | 6.6
3: C2-C3-C4-O5 129°; C3-C4-O5-H15 71°; C3-C4-S6-C7 46°; hydrogen bond O5-H···O8 2.26 Å | 14.9